# Reaction enthalpies from bond strengths, computed (gas phase, 298.15 K, bond dissociation enthalpies in kJ/mol, from a machine-learned potential, ±2 kJ/mol)

FC(F)c1nnn[nH]1 + N → Nc1nnn[nH]1 + FCF: ΔH 11 kJ/mol
  broken: C-C in FC(F)c1nnn[nH]1 467, N-H in N 449
  formed: C-N in Nc1nnn[nH]1 480, C-H in FCF 425

FC(F)c1nnns1 + [H][H] → F + FCc1nnns1: ΔH -65 kJ/mol
  broken: F-C in FC(F)c1nnns1 443, H-H in [H][H] 435
  formed: F-H in F 570, C-H in FCc1nnns1 373

FC(F)c1nnon1 + BrBr → FC(F)Br + Brc1nnon1: ΔH 6 kJ/mol
  broken: C-C in FC(F)c1nnon1 466, Br-Br in BrBr 192
  formed: C-Br in FC(F)Br 293, C-Br in Brc1nnon1 359